Reaction energies, calculated (gas phase, 298.15 K, ±0.02 eV):

reaction: type | ΔH (eV) | Gibbs energy of reaction (eV)
CN=CCC(=O)CC(=O)N=[N+]=[N-] + water, O → [N-]=[N+]=NC(=O)CC(=O)CC=O + methylamine, CN: reverse of the imine formation with methylamine | 0.262 | 0.187
[N-]=[N+]=NC(=O)CC(O)(O)CC=O → [N-]=[N+]=NC(=O)CC(=O)CC=O + water, O: reverse of the hydration of the carbonyl group | 0.439 | -0.114
O=CCC(=O)CC(=O)n1ccnn1 → [N-]=[N+]=NC(=O)CC(=O)CC=O + acetylene, C#C: reverse of the addition of acetylene to the azide | 2.627 | 2.069
[N-]=[N+]=NC(=O)CC(=O)CCO → [N-]=[N+]=NC(=O)CC(=O)CC=O + hydrogen, [H][H]: reverse of the hydrogenation of the C=O bond | 0.854 | 0.459
ethylcyclopropane, CCC1CC1 + [N-]=[N+]=NCC=O → [N-]=[N+]=NCC(=O)CC1CC1 + methane, C: reverse of the exchange of groups with methane | -0.438 | -0.350
CCCCC(=O)CN=[N+]=[N-] → [N-]=[N+]=NCC(=O)CC1CC1 + hydrogen, [H][H]: reverse of the opening of the three-membered ring with hydrogen | 1.602 | 1.259
[N-]=[N+]=NC(Cl)C(=O)CC1CC1 + hydrogen chloride, Cl → [N-]=[N+]=NCC(=O)CC1CC1 + chlorine, ClCl: reverse of the chlorination of a saturated carbon | 1.261 | 1.214
[N-]=[N+]=NCC(CC1CC1)=NO + water, O → [N-]=[N+]=NCC(=O)CC1CC1 + hydroxylamine, NO: reverse of the oxime formation | 0.529 | 0.438
COC(O)(CCc1ccccc1)CN=[N+]=[N-] → [N-]=[N+]=NCC(=O)CCc1ccccc1 + methanol, CO: reverse of the addition of methanol to the carbonyl group | 0.451 | -0.117
[N-]=[N+]=NCC(CCc1ccccc1)=NO + water, O → [N-]=[N+]=NCC(=O)CCc1ccccc1 + hydroxylamine, NO: reverse of the oxime formation | 0.488 | 0.430
NCC(=O)CCc1ccccc1 + nitrogen, N#N → [N-]=[N+]=NCC(=O)CCc1ccccc1 + hydrogen, [H][H]: reverse of the reduction of the azide with hydrogen | 3.377 | 3.497
[N-]=[N+]=NCC(=O)CCc1ccccc1Cl + hydrogen chloride, Cl → [N-]=[N+]=NCC(=O)CCc1ccccc1 + chlorine, ClCl: reverse of the chlorination of the aromatic ring | 1.274 | 1.245
C=C(C)C(Cl)C(=O)F + hydrogen chloride, Cl → C=C(C)CC(=O)F + chlorine, ClCl: reverse of the chlorination of a saturated carbon | 1.032 | 1.010
CC(C)CC(=O)F → C=C(C)CC(=O)F + hydrogen, [H][H]: reverse of the hydrogenation of the C=C bond | 1.284 | 0.899
CC(CCl)CC(=O)F → C=C(C)CC(=O)F + hydrogen chloride, Cl: reverse of the addition of hydrogen chloride to the C=C bond | 0.617 | 0.140
CC(Br)(CBr)CC(=O)F → C=C(C)CC(=O)F + bromine, BrBr: reverse of the addition of bromine to the C=C bond | 1.212 | 0.685
ethylene, C=C + CCC(=O)F → C=CCC(=O)F + methane, C: reverse of the exchange of groups with methane | -0.148 | -0.118
O=C(F)CC1CC=CCC1 → C=CCC(=O)F + 1,3-butadiene, C=CC=C: reverse of the Diels-Alder reaction with 1,3-butadiene | 1.781 | 1.129
propene, C=CC + CC(=O)F → C=CCC(=O)F + methane, C: reverse of the exchange of groups with methane | -0.044 | 0.035
CC(O)CC(=O)F → C=CCC(=O)F + water, O: reverse of the addition of water to the C=C bond | 0.598 | 0.082
CCC(Cl)C(=O)F + hydrogen chloride, Cl → CCCC(=O)F + chlorine, ClCl: reverse of the chlorination of a saturated carbon | 1.066 | 1.041
CC(=O)F + propane, CCC → CCCC(=O)F + methane, C: reverse of the exchange of groups with methane | -0.122 | -0.048
CC(Cl)CC(=O)F + hydrogen chloride, Cl → CCCC(=O)F + chlorine, ClCl: reverse of the chlorination of a saturated carbon | 1.299 | 1.273
CN(C)C(Cl)C(=O)F + hydrogen chloride, Cl → CN(C)CC(=O)F + chlorine, ClCl: reverse of the chlorination of a saturated carbon | 1.228 | 1.208
CN(CCl)CC(=O)F + hydrogen chloride, Cl → CN(C)CC(=O)F + chlorine, ClCl: reverse of the chlorination of a saturated carbon | 1.441 | 1.419
CCN(C)C + O=CF → CN(C)CC(=O)F + methane, C: reverse of the exchange of groups with methane | -0.405 | -0.325
CC(=O)F + trimethylamine, CN(C)C → CN(C)CC(=O)F + methane, C: reverse of the exchange of groups with methane | -0.071 | -0.008
CCC(=O)F + methyl formate, COC=O → COC(=O)CC(=O)F + methane, C: reverse of the exchange of groups with methane | -0.186 | -0.106
COC(=O)C(Cl)C(=O)F + hydrogen chloride, Cl → COC(=O)CC(=O)F + chlorine, ClCl: reverse of the chlorination of a saturated carbon | 0.889 | 0.860
methanol, CO + O=C(O)CC(=O)F → COC(=O)CC(=O)F + water, O: reverse of the hydrolysis of the C(=O)-O bond | -0.238 | -0.187
CCC(=O)OC + O=CF → COC(=O)CC(=O)F + methane, C: reverse of the exchange of groups with methane | -0.253 | -0.172
CP(C)C(Cl)C(=O)F + hydrogen chloride, Cl → CP(C)CC(=O)F + chlorine, ClCl: reverse of the chlorination of a saturated carbon | 1.036 | 0.991
CP(CCl)CC(=O)F + hydrogen chloride, Cl → CP(C)CC(=O)F + chlorine, ClCl: reverse of the chlorination of a saturated carbon | 1.165 | 1.126
CC(=O)F + CP(C)C → CP(C)CC(=O)F + methane, C: reverse of the exchange of groups with methane | -0.046 | 0.019
CCP(C)C + O=CF → CP(C)CC(=O)F + methane, C: reverse of the exchange of groups with methane | -0.469 | -0.387
Cc1ccc(C(Cl)C(=O)F)cc1 + hydrogen chloride, Cl → Cc1ccc(CC(=O)F)cc1 + chlorine, ClCl: reverse of the chlorination of a saturated carbon | 1.045 | 1.012
CCc1ccc(C)cc1 + O=CF → Cc1ccc(CC(=O)F)cc1 + methane, C: reverse of the exchange of groups with methane | -0.403 | -0.317
Cc1ccc(CC(=O)F)cc1[N+](=O)[O-] + water, O → Cc1ccc(CC(=O)F)cc1 + nitric acid, O[N+](=O)[O-]: reverse of the nitration of the aromatic ring with nitric acid | 1.224 | 1.124
CC(=O)F + Cc1ccc(C)cc1 → Cc1ccc(CC(=O)F)cc1 + methane, C: reverse of the exchange of groups with methane | -0.034 | 0.069
N#CCC(Cl)C(=O)F + hydrogen chloride, Cl → N#CCCC(=O)F + chlorine, ClCl: reverse of the chlorination of a saturated carbon | 0.956 | 0.923
NC(=O)CCC(=O)F → N#CCCC(=O)F + water, O: reverse of the addition of water to the C≡N bond | 0.861 | 0.363
CC(=O)F + CCC#N → N#CCCC(=O)F + methane, C: reverse of the exchange of groups with methane | -0.010 | 0.073
N#CC(Cl)CC(=O)F + hydrogen chloride, Cl → N#CCCC(=O)F + chlorine, ClCl: reverse of the chlorination of a saturated carbon | 0.948 | 0.916
CC(=O)F + Cc1ccc(C#N)cc1 → N#Cc1ccc(CC(=O)F)cc1 + methane, C: reverse of the exchange of groups with methane | 0.042 | 0.163
N#Cc1ccc(CC(=O)F)cc1Cl + hydrogen chloride, Cl → N#Cc1ccc(CC(=O)F)cc1 + chlorine, ClCl: reverse of the chlorination of the aromatic ring | 1.186 | 1.158
NC(=O)c1ccc(CC(=O)F)cc1 → N#Cc1ccc(CC(=O)F)cc1 + water, O: reverse of the addition of water to the C≡N bond | 0.798 | 0.303
N#Cc1ccc(C(Cl)C(=O)F)cc1 + hydrogen chloride, Cl → N#Cc1ccc(CC(=O)F)cc1 + chlorine, ClCl: reverse of the chlorination of a saturated carbon | 1.006 | 0.973